Isomers, computed (isolated molecules, 298.15 K, from a machine-learned potential, ±0.3 kcal/mol)

C12H21N5O3S:

{"isomer": "NN[C@H]1N(C(=O)C/C=C/C=O)[C@@H]2N[C@@H]2C[C@@]1(N)OCCS", "relative_enthalpy_kcal_per_mol": 0.0}
{"isomer": "NN[C@H]1N(C(=O)C/C=C/C=O)[C@H]2N[C@H]2C[C@@]1(N)OCCS", "relative_enthalpy_kcal_per_mol": 0.6}
{"isomer": "NN[C@H]1N(C(=O)C/C=C/C=O)[C@H]2N[C@H]2C[C@]1(N)OCCS", "relative_enthalpy_kcal_per_mol": 5.2}
{"isomer": "NN[C@H]1N(C(=O)C/C=C/C=O)[C@@H]2N[C@@H]2C[C@]1(N)OCCS", "relative_enthalpy_kcal_per_mol": 3.3}

C13H22O2S:

{"isomer": "CC(C)[C@]12C[C@@H](O)[C@H]1[C@]1(CO)SCCC[C@@H]12", "relative_enthalpy_kcal_per_mol": 0.0}
{"isomer": "CC(C)[C@]12C[C@H](O)[C@H]1[C@@]1(CO)SCCC[C@@H]12", "relative_enthalpy_kcal_per_mol": 8.4}

C11H16N2O:

{"isomer": "c1nc(N[C@]23CCCC[C@H]2CC3)co1", "relative_enthalpy_kcal_per_mol": 0.0}
{"isomer": "c1nc(N[C@]23CCCC[C@@H]2CC3)co1", "relative_enthalpy_kcal_per_mol": 8.3}